Enthalpies of homolysis (computed, gas phase, 298.15 K, machine-learned potential, ±2 kJ/mol)

O=[N+]([O-])CNS(=O)(=O)CCc1ccccc1

{"bond": "C-N", "radicals_formed": "[CH2][N+](=O)[O-] + [NH]S(=O)(=O)CCc1ccccc1", "enthalpy_of_homolysis_kj_per_mol": 372}
{"bond": "N-S", "radicals_formed": "[NH]C[N+](=O)[O-] + O=[S](=O)CCc1ccccc1", "enthalpy_of_homolysis_kj_per_mol": 305}
{"bond": "C-S", "radicals_formed": "O=[N+]([O-])CN[S](=O)=O + [CH2]Cc1ccccc1", "enthalpy_of_homolysis_kj_per_mol": 321}
{"bond": "C-C", "radicals_formed": "[CH2]S(=O)(=O)NC[N+](=O)[O-] + benzyl radical, [CH2]c1ccccc1", "enthalpy_of_homolysis_kj_per_mol": 336}
{"bond": "C-C", "radicals_formed": "[CH2]CS(=O)(=O)NC[N+](=O)[O-] + phenyl radical, [c]1ccccc1", "enthalpy_of_homolysis_kj_per_mol": 425}
{"bond": "C-H", "radicals_formed": "O=[N+]([O-])[CH]NS(=O)(=O)CCc1ccccc1 + hydrogen atom, [H]", "enthalpy_of_homolysis_kj_per_mol": 365}
{"bond": "N-H", "radicals_formed": "O=[N+]([O-])C[N]S(=O)(=O)CCc1ccccc1 + hydrogen atom, [H]", "enthalpy_of_homolysis_kj_per_mol": 436}
{"bond": "C-H", "radicals_formed": "O=[N+]([O-])CNS(=O)(=O)[CH]Cc1ccccc1 + hydrogen atom, [H]", "enthalpy_of_homolysis_kj_per_mol": 423}
{"bond": "C-H", "radicals_formed": "O=[N+]([O-])CNS(=O)(=O)C[CH]c1ccccc1 + hydrogen atom, [H]", "enthalpy_of_homolysis_kj_per_mol": 370}
{"bond": "C-H", "radicals_formed": "O=[N+]([O-])CNS(=O)(=O)CCc1[c]cccc1 + hydrogen atom, [H]", "enthalpy_of_homolysis_kj_per_mol": 470}
{"bond": "C-H", "radicals_formed": "O=[N+]([O-])CNS(=O)(=O)CCc1c[c]ccc1 + hydrogen atom, [H]", "enthalpy_of_homolysis_kj_per_mol": 472}
{"bond": "C-H", "radicals_formed": "O=[N+]([O-])CNS(=O)(=O)CCc1cc[c]cc1 + hydrogen atom, [H]", "enthalpy_of_homolysis_kj_per_mol": 473}
{"bond": "C-N", "radicals_formed": "O=[N+][O-] + [CH2]NS(=O)(=O)CCc1ccccc1", "enthalpy_of_homolysis_kj_per_mol": 228}

CS(=O)(=O)CC=CC=O

{"bond": "C-S", "radicals_formed": "methyl radical, [CH3] + O=CC=CC[S](=O)=O", "enthalpy_of_homolysis_kj_per_mol": 305}
{"bond": "C-S", "radicals_formed": "C[S](=O)=O + [CH2]C=CC=O", "enthalpy_of_homolysis_kj_per_mol": 227}
{"bond": "C-C", "radicals_formed": "[CH2]S(C)(=O)=O + [CH]=CC=O", "enthalpy_of_homolysis_kj_per_mol": 439}
{"bond": "C-C", "radicals_formed": "[CH]=CCS(C)(=O)=O + formyl radical, [CH]=O", "enthalpy_of_homolysis_kj_per_mol": 405}
{"bond": "C-H", "radicals_formed": "[CH2]S(=O)(=O)CC=CC=O + hydrogen atom, [H]", "enthalpy_of_homolysis_kj_per_mol": 439}
{"bond": "C-H", "radicals_formed": "CS(=O)(=O)[CH]C=CC=O + hydrogen atom, [H]", "enthalpy_of_homolysis_kj_per_mol": 366}
{"bond": "C-H", "radicals_formed": "CS(=O)(=O)C[C]=CC=O + hydrogen atom, [H]", "enthalpy_of_homolysis_kj_per_mol": 462}
{"bond": "C-H", "radicals_formed": "CS(=O)(=O)CC=[C]C=O + hydrogen atom, [H]", "enthalpy_of_homolysis_kj_per_mol": 460}
{"bond": "C-H", "radicals_formed": "CS(=O)(=O)CC=C[C]=O + hydrogen atom, [H]", "enthalpy_of_homolysis_kj_per_mol": 380}

C=C(C)[SiH2]C

{"bond": "C-C", "radicals_formed": "C=[C][SiH2]C + methyl radical, [CH3]", "enthalpy_of_homolysis_kj_per_mol": 387}
{"bond": "C-Si", "radicals_formed": "C=[C]C + C[SiH2]", "enthalpy_of_homolysis_kj_per_mol": 396}
{"bond": "C-Si", "radicals_formed": "C=C(C)[SiH2] + methyl radical, [CH3]", "enthalpy_of_homolysis_kj_per_mol": 370}
{"bond": "C-H", "radicals_formed": "[CH]=C(C)[SiH2]C + hydrogen atom, [H]", "enthalpy_of_homolysis_kj_per_mol": 452}
{"bond": "C-H", "radicals_formed": "[CH2]C(=C)[SiH2]C + hydrogen atom, [H]", "enthalpy_of_homolysis_kj_per_mol": 370}
{"bond": "Si-H", "radicals_formed": "C=C(C)[SiH]C + hydrogen atom, [H]", "enthalpy_of_homolysis_kj_per_mol": 384}
{"bond": "C-H", "radicals_formed": "[CH2][SiH2]C(=C)C + hydrogen atom, [H]", "enthalpy_of_homolysis_kj_per_mol": 424}

C1CC2COCNC2N1

{"bond": "C-H", "radicals_formed": "[CH]1CC2COCNC2N1 + hydrogen atom, [H]", "enthalpy_of_homolysis_kj_per_mol": 378}
{"bond": "C-H", "radicals_formed": "[CH]1CNC2NCOCC12 + hydrogen atom, [H]", "enthalpy_of_homolysis_kj_per_mol": 408}
{"bond": "C-H", "radicals_formed": "C1C[C]2COCNC2N1 + hydrogen atom, [H]", "enthalpy_of_homolysis_kj_per_mol": 417}
{"bond": "C-H", "radicals_formed": "[CH]1OCNC2NCCC12 + hydrogen atom, [H]", "enthalpy_of_homolysis_kj_per_mol": 399}
{"bond": "C-H", "radicals_formed": "[CH]1NC2NCCC2CO1 + hydrogen atom, [H]", "enthalpy_of_homolysis_kj_per_mol": 403}
{"bond": "N-H", "radicals_formed": "C1CC2COC[N]C2N1 + hydrogen atom, [H]", "enthalpy_of_homolysis_kj_per_mol": 410}
{"bond": "C-H", "radicals_formed": "C1CC2COCN[C]2N1 + hydrogen atom, [H]", "enthalpy_of_homolysis_kj_per_mol": 384}
{"bond": "N-H", "radicals_formed": "C1CC2COCNC2[N]1 + hydrogen atom, [H]", "enthalpy_of_homolysis_kj_per_mol": 397}

COC(=O)c1ccc2ccc(O)cc2n1

{"bond": "C-O", "radicals_formed": "methyl radical, [CH3] + [O]C(=O)c1ccc2ccc(O)cc2n1", "enthalpy_of_homolysis_kj_per_mol": 365}
{"bond": "C-O", "radicals_formed": "methoxy radical, C[O] + O=[C]c1ccc2ccc(O)cc2n1", "enthalpy_of_homolysis_kj_per_mol": 420}
{"bond": "C-C", "radicals_formed": "CO[C]=O + Oc1ccc2cc[c]nc2c1", "enthalpy_of_homolysis_kj_per_mol": 415}
{"bond": "C-O", "radicals_formed": "COC(=O)c1ccc2cc[c]cc2n1 + hydroxyl radical, [OH]", "enthalpy_of_homolysis_kj_per_mol": 471}
{"bond": "C-H", "radicals_formed": "[CH2]OC(=O)c1ccc2ccc(O)cc2n1 + hydrogen atom, [H]", "enthalpy_of_homolysis_kj_per_mol": 414}
{"bond": "C-H", "radicals_formed": "COC(=O)c1[c]cc2ccc(O)cc2n1 + hydrogen atom, [H]", "enthalpy_of_homolysis_kj_per_mol": 482}
{"bond": "C-H", "radicals_formed": "COC(=O)c1c[c]c2ccc(O)cc2n1 + hydrogen atom, [H]", "enthalpy_of_homolysis_kj_per_mol": 471}
{"bond": "C-H", "radicals_formed": "COC(=O)c1ccc2[c]cc(O)cc2n1 + hydrogen atom, [H]", "enthalpy_of_homolysis_kj_per_mol": 474}
{"bond": "C-H", "radicals_formed": "COC(=O)c1ccc2c[c]c(O)cc2n1 + hydrogen atom, [H]", "enthalpy_of_homolysis_kj_per_mol": 479}
{"bond": "O-H", "radicals_formed": "COC(=O)c1ccc2ccc([O])cc2n1 + hydrogen atom, [H]", "enthalpy_of_homolysis_kj_per_mol": 369}
{"bond": "C-H", "radicals_formed": "COC(=O)c1ccc2ccc(O)[c]c2n1 + hydrogen atom, [H]", "enthalpy_of_homolysis_kj_per_mol": 486}

Nc1ccc(N)[nH]1

{"bond": "C-N", "radicals_formed": "amino radical, [NH2] + Nc1cc[c][nH]1", "enthalpy_of_homolysis_kj_per_mol": 451}
{"bond": "N-H", "radicals_formed": "[NH]c1ccc(N)[nH]1 + hydrogen atom, [H]", "enthalpy_of_homolysis_kj_per_mol": 312}
{"bond": "C-H", "radicals_formed": "Nc1[c]cc(N)[nH]1 + hydrogen atom, [H]", "enthalpy_of_homolysis_kj_per_mol": 498}
{"bond": "N-H", "radicals_formed": "NC1=CC=C(N)[N]1 + hydrogen atom, [H]", "enthalpy_of_homolysis_kj_per_mol": 281}